Calculated conformers of C[C@H]1[C@H](NS(=O)(=O)C(C)(C)c2cnsn2)[C@H]1[C@@H](N)C(C)(C)C (gas phase, atoms numbered as in the SMILES, hydrogens last, ±0.4 kJ/mol):

conformer: shape, energy above the lowest (kJ/mol)
1: C2-C3-N4-S5 106°; C3-N4-S5-O6 150°; N4-S5-C8-C9 -168°; S5-C8-C11-C12 -66°; C3-C16-C17-N18 142°, 0.00
2: C2-C3-N4-S5 -122°; C3-N4-S5-O6 -3°; N4-S5-C8-C9 58°; S5-C8-C11-C12 -75°; C3-C16-C17-N18 152°, 0.56
3: C2-C3-N4-S5 71°; C3-N4-S5-O6 -9°; N4-S5-C8-C9 174°; S5-C8-C11-C12 -89°; C3-C16-C17-N18 141°, 1.90
4: C2-C3-N4-S5 77°; C3-N4-S5-O6 -138°; N4-S5-C8-C9 -59°; S5-C8-C11-C12 64°; C3-C16-C17-N18 146°, 9.31
5: C2-C3-N4-S5 81°; C3-N4-S5-O6 -8°; N4-S5-C8-C9 -58°; S5-C8-C11-C12 -63°; C3-C16-C17-N18 145°, 11.53